Calculated conformers (isolated molecules, atoms numbered as in the SMILES, hydrogens last, machine-learned potential, ±0.4 kJ/mol)

C=C[C@@H](OC=N)c1ccc(C(F)(F)F)cc1

conformer: shape | energy above the lowest (kJ/mol)
- 1: C1-C2-C3-O4 0°; C2-C3-O4-C5 -158°; C3-O4-C5-N6 2°; C2-C3-C7-C8 -58°; C9-C10-C11-F12 -89° | 0.00
- 2: C1-C2-C3-O4 -133°; C2-C3-O4-C5 -157°; C3-O4-C5-N6 1°; C2-C3-C7-C8 107°; C9-C10-C11-F12 90° | 0.57
- 3: C1-C2-C3-O4 117°; C2-C3-O4-C5 -86°; C3-O4-C5-N6 -3°; C2-C3-C7-C8 66°; C9-C10-C11-F12 67° | 2.77
- 4: C1-C2-C3-O4 110°; C2-C3-O4-C5 66°; C3-O4-C5-N6 -1°; C2-C3-C7-C8 -165°; C9-C10-C11-F12 20° | 12.84
- 5: C1-C2-C3-O4 130°; C2-C3-O4-C5 -75°; C3-O4-C5-N6 2°; C2-C3-C7-C8 67°; C9-C10-C11-F12 60° | 15.67

Nc1ccc([C@@H]2CC[C@@H](O)C2=O)cc1

- 1: H15-N1-C2-C3 -156°; C4-C5-C6-C7 -121°; C8-C9-O10-H25 140°; hydrogen bond O10-H···O12 2.24 Å | 0.00
- 2: H15-N1-C2-C3 27°; C4-C5-C6-C7 -10°; C8-C9-O10-H25 140°; hydrogen bond O10-H···O12 2.23 Å | 0.54
- 3: H15-N1-C2-C3 -157°; C4-C5-C6-C7 59°; C8-C9-O10-H25 139°; hydrogen bond O10-H···O12 2.23 Å | 0.59
- 4: H15-N1-C2-C3 26°; C4-C5-C6-C7 1°; C8-C9-O10-H25 165° | 8.68
- 5: H15-N1-C2-C3 27°; C4-C5-C6-C7 118°; C8-C9-O10-H25 159° | 10.87

CCO[C@@H]1CC[C@@H]2CCC[C@@H]3SCN[C@@H](Cl)[C@@]23C[C@@H]1C=O

- 1: C1-C2-O3-C4 -173°; C2-O3-C4-C5 -73°; C18-C19-C20-O21 165° | 0.00
- 2: C1-C2-O3-C4 -84°; C2-O3-C4-C5 -85°; C18-C19-C20-O21 173° | 3.71
- 3: C1-C2-O3-C4 170°; C2-O3-C4-C5 -175°; C18-C19-C20-O21 -174° | 3.97
- 4: C1-C2-O3-C4 -171°; C2-O3-C4-C5 -71°; C18-C19-C20-O21 41° | 8.57
- 5: C1-C2-O3-C4 72°; C2-O3-C4-C5 -176°; C18-C19-C20-O21 26° | 15.75

CCO[C@@H]1CC[C@@H]2CCC[C@@H]3SCN[C@H](Cl)[C@]23C[C@H]1C=O

- 1: C1-C2-O3-C4 82°; C2-O3-C4-C5 -149°; C18-C19-C20-O21 134°; C6 on C7 equatorial; S12 on C11 equatorial; C15 on C17 axial; C18 on C17 equatorial; C10 on C11 axial; Cl16 on C15 axial; C18 on C17 axial; C7 on C17 equatorial | 0.00
- 2: C1-C2-O3-C4 -70°; C2-O3-C4-C5 -128°; C18-C19-C20-O21 135°; C6 on C7 equatorial; S12 on C11 equatorial; C15 on C17 axial; C18 on C17 equatorial; C10 on C11 axial; Cl16 on C15 axial; C18 on C17 axial; C7 on C17 equatorial | 0.75
- 3: C1-C2-O3-C4 176°; C2-O3-C4-C5 -97°; C18-C19-C20-O21 89°; C6 on C7 equatorial; S12 on C11 equatorial; C15 on C17 axial; C18 on C17 equatorial; C10 on C11 axial; Cl16 on C15 axial; C18 on C17 axial; C7 on C17 equatorial | 7.42
- 4: C1-C2-O3-C4 70°; C2-O3-C4-C5 -112°; C18-C19-C20-O21 82°; C6 on C7 equatorial; S12 on C11 equatorial; C15 on C17 axial; C18 on C17 equatorial; C10 on C11 axial; Cl16 on C15 axial; C18 on C17 axial; C7 on C17 equatorial | 12.05